Conformers of CO[C@@]1(C(N)=O)CS[C@H]2C[C@H]2C1, computed (isolated molecules, atoms numbered as in the SMILES, hydrogens last, ±0.4 kJ/mol)

conformer,shape,ΔE (kJ/mol)
1,C1-O2-C3-C4 -172°; O2-C3-C4-N5 -6°; C3-C4-N5-H16 6°,0.0
2,C1-O2-C3-C4 -73°; O2-C3-C4-N5 -28°; C3-C4-N5-H16 -179°,1.0
3,C1-O2-C3-C4 72°; O2-C3-C4-N5 32°; C3-C4-N5-H16 -9°,1.3
4,C1-O2-C3-C4 74°; O2-C3-C4-N5 25°; C3-C4-N5-H16 175°,7.4